Vibrations (calculated, gas phase, harmonic)

CC(C)C[Si](C)(C)[C@@H]1C[C@@H]2NCC[C@H]2CCC[C@@H]1F, C16H32FNSi:

Frequencies (harmonic, cm-1): 33, 36, 49, 66, 75, 86, 103, 113, 147, 148, 155, 172, 186, 192, 200, 217, 223, 240, 246, 257, 275, 289, 296, 327, 332, 385, 391, 410, 419, 442, 481, 522, 587, 624, 652, 683, 688, 705, 716, 746, 761, 775, 786, 809, 815, 825, 842, 848, 862, 872, 897, 930, 947, 956, 971, 973, 979, 986, 1006, 1032, 1048, 1060, 1071, 1095, 1116, 1120, 1130, 1139, 1148, 1161, 1174, 1195, 1198, 1214, 1231, 1241, 1246, 1252, 1263, 1285, 1289, 1292, 1306, 1315, 1327, 1334, 1345, 1354, 1360, 1365, 1368, 1383, 1388, 1398, 1403, 1404, 1410, 1419, 1421, 1451, 1461, 1464, 1468, 1470, 1475, 1489, 1493, 1494, 1499, 1499, 1509, 1510, 1513, 1515, 1526, 2960, 3000, 3003, 3013, 3018, 3021, 3022, 3022, 3023, 3024, 3026, 3032, 3039, 3040, 3050, 3054, 3056, 3057, 3065, 3075, 3086, 3093, 3098, 3099, 3099, 3103, 3106, 3106, 3108, 3115, 3116, 3508
Zero-point energy: 289.0 kcal/mol
Entropy at 298.15 K (vibrations below 60 cm^-1 counted as 60): 650.9 J/(mol K)
Rotational constants (GHz): 0.547, 0.190, 0.170

C#Cc1cccc(N(C)c2cnno2)c1C(N)=O, C12H10N4O2:

Frequencies (harmonic, cm-1): 34, 43, 50, 78, 100, 122, 147, 148, 171, 186, 212, 278, 284, 290, 305, 336, 369, 418, 450, 480, 497, 526, 568, 580, 592, 628, 635, 651, 664, 666, 726, 732, 739, 753, 784, 804, 831, 933, 948, 962, 999, 1036, 1080, 1111, 1130, 1144, 1154, 1161, 1184, 1195, 1251, 1302, 1304, 1357, 1381, 1409, 1448, 1465, 1491, 1495, 1499, 1521, 1616, 1626, 1636, 1641, 1747, 2168, 3036, 3118, 3149, 3194, 3205, 3215, 3309, 3460, 3595, 3733
Zero-point energy: 129.1 kcal/mol
Entropy at 298.15 K (vibrations below 60 cm^-1 counted as 60): 540.3 J/(mol K)
Rotational constants (GHz): 0.706, 0.362, 0.306

Cc1ccc(C(=O)[C@@](C)(CO)C[Si](C)(C)C)c(N)n1, C14H24N2O2Si:

Frequencies (harmonic, cm-1): 19, 26, 43, 54, 78, 86, 118, 143, 147, 156, 165, 173, 196, 200, 207, 210, 216, 221, 232, 244, 257, 278, 303, 320, 331, 342, 371, 415, 433, 470, 499, 520, 557, 571, 597, 620, 631, 659, 660, 680, 690, 702, 703, 713, 749, 758, 782, 798, 806, 834, 861, 863, 878, 879, 930, 960, 978, 989, 999, 1016, 1059, 1085, 1107, 1111, 1129, 1169, 1179, 1211, 1248, 1269, 1286, 1288, 1290, 1296, 1301, 1344, 1352, 1395, 1411, 1413, 1427, 1443, 1455, 1457, 1460, 1463, 1471, 1473, 1480, 1484, 1489, 1494, 1507, 1511, 1515, 1576, 1618, 1648, 1662, 2997, 3024, 3024, 3024, 3044, 3049, 3054, 3056, 3102, 3104, 3107, 3109, 3111, 3115, 3116, 3119, 3122, 3143, 3154, 3207, 3252, 3568, 3730, 3814
Zero-point energy: 227.4 kcal/mol
Entropy at 298.15 K (vibrations below 60 cm^-1 counted as 60): 650.9 J/(mol K)
Rotational constants (GHz): 0.468, 0.250, 0.211

CSc1cccc(NCCl)c1, C8H10ClNS:

Frequencies (harmonic, cm-1): 40, 46, 66, 159, 180, 198, 248, 255, 332, 365, 427, 441, 482, 515, 585, 598, 645, 689, 694, 750, 778, 856, 872, 877, 976, 978, 987, 1008, 1013, 1108, 1128, 1170, 1190, 1249, 1280, 1315, 1331, 1356, 1364, 1457, 1477, 1495, 1504, 1511, 1553, 1631, 1651, 3046, 3120, 3136, 3149, 3178, 3189, 3195, 3196, 3223, 3612
Zero-point energy: 104.2 kcal/mol
Entropy at 298.15 K (vibrations below 60 cm^-1 counted as 60): 443.8 J/(mol K)
Rotational constants (GHz): 1.311, 0.470, 0.368

CS[C@H]1CC[C@@H](Cc2ccccc2)CC1, C14H20S:

Frequencies (harmonic, cm-1): 28, 34, 48, 59, 85, 168, 173, 197, 221, 236, 281, 338, 350, 358, 411, 419, 446, 469, 530, 592, 595, 629, 711, 728, 749, 760, 794, 808, 830, 859, 874, 912, 925, 944, 950, 974, 981, 986, 987, 1003, 1019, 1050, 1053, 1075, 1095, 1100, 1112, 1121, 1167, 1172, 1178, 1198, 1209, 1235, 1250, 1288, 1305, 1315, 1332, 1335, 1350, 1356, 1358, 1371, 1377, 1391, 1395, 1408, 1473, 1483, 1486, 1488, 1491, 1492, 1495, 1503, 1533, 1632, 1654, 2988, 3012, 3019, 3022, 3024, 3028, 3040, 3043, 3066, 3072, 3075, 3082, 3085, 3126, 3143, 3164, 3170, 3184, 3194, 3206
Zero-point energy: 193.7 kcal/mol
Entropy at 298.15 K (vibrations below 60 cm^-1 counted as 60): 510.1 J/(mol K)
Rotational constants (GHz): 1.280, 0.234, 0.219

C1CC[C@@]23CC[C@H]2SC[C@@H]3C1, C10H16S:

Frequencies (harmonic, cm-1): 129, 160, 237, 247, 293, 304, 349, 419, 431, 471, 490, 542, 568, 592, 640, 672, 800, 815, 825, 845, 851, 899, 914, 936, 943, 963, 979, 1057, 1070, 1082, 1095, 1104, 1111, 1121, 1152, 1171, 1174, 1214, 1217, 1229, 1236, 1264, 1280, 1292, 1314, 1340, 1353, 1371, 1378, 1390, 1448, 1470, 1486, 1492, 1495, 1498, 1506, 1510, 1520, 2979, 2993, 3025, 3030, 3032, 3038, 3050, 3069, 3070, 3075, 3082, 3088, 3092, 3126, 3134, 3155
Zero-point energy: 152.7 kcal/mol
Entropy at 298.15 K (vibrations below 60 cm^-1 counted as 60): 388.2 J/(mol K)
Rotational constants (GHz): 1.466, 0.909, 0.690